## Bond strengths (calculated, gas phase, 298.15 K, some bonds left out, machine-learned potential, ±0.6 kcal/mol)

### CC(=O)OC(O)C(=O)OCC(C)C

{"bond": "O-H", "radicals_formed": "CC(=O)OC([O])C(=O)OCC(C)C + [H] (hydrogen atom)", "bond_dissociation_enthalpy_kcal_per_mol": 108.6}
{"bond": "C-H", "radicals_formed": "[CH2]C(C)COC(=O)C(O)OC(C)=O + [H] (hydrogen atom)", "bond_dissociation_enthalpy_kcal_per_mol": 101.9}
{"bond": "C-O", "radicals_formed": "CC(=O)OC(O)[C]=O + CC(C)C[O]", "bond_dissociation_enthalpy_kcal_per_mol": 101.8}
{"bond": "C-H", "radicals_formed": "CC(=O)OC(O)C(=O)O[CH]C(C)C + [H] (hydrogen atom)", "bond_dissociation_enthalpy_kcal_per_mol": 99.5}
{"bond": "C-H", "radicals_formed": "[CH2]C(=O)OC(O)C(=O)OCC(C)C + [H] (hydrogen atom)", "bond_dissociation_enthalpy_kcal_per_mol": 99.5}
{"bond": "C-O", "radicals_formed": "C[C]=O (acetyl radical) + CC(C)COC(=O)C([O])O", "bond_dissociation_enthalpy_kcal_per_mol": 99.2}
{"bond": "C-H", "radicals_formed": "C[C](C)COC(=O)C(O)OC(C)=O + [H] (hydrogen atom)", "bond_dissociation_enthalpy_kcal_per_mol": 98.5}
{"bond": "C-C", "radicals_formed": "[CH3] (methyl radical) + CC(C)COC(=O)C(O)O[C]=O", "bond_dissociation_enthalpy_kcal_per_mol": 95.5}
{"bond": "C-O", "radicals_formed": "CC(=O)O[CH]C(=O)OCC(C)C + [OH] (hydroxyl radical)", "bond_dissociation_enthalpy_kcal_per_mol": 93.9}
{"bond": "C-O", "radicals_formed": "CC(=O)OC(O)C([O])=O + [CH2]C(C)C", "bond_dissociation_enthalpy_kcal_per_mol": 93.1}
{"bond": "C-H", "radicals_formed": "CC(=O)O[C](O)C(=O)OCC(C)C + [H] (hydrogen atom)", "bond_dissociation_enthalpy_kcal_per_mol": 90.0}
{"bond": "C-C", "radicals_formed": "C[CH]COC(=O)C(O)OC(C)=O + [CH3] (methyl radical)", "bond_dissociation_enthalpy_kcal_per_mol": 89.8}
{"bond": "C-C", "radicals_formed": "CC(=O)O[CH]O + CC(C)CO[C]=O", "bond_dissociation_enthalpy_kcal_per_mol": 88.7}
{"bond": "C-O", "radicals_formed": "CC([O])=O + CC(C)COC(=O)[CH]O", "bond_dissociation_enthalpy_kcal_per_mol": 77.4}

### CC(=O)OC(O)C(=O)OCC(N)=O

{"bond": "N-H", "radicals_formed": "CC(=O)OC(O)C(=O)OCC([NH])=O + [H] (hydrogen atom)", "bond_dissociation_enthalpy_kcal_per_mol": 115.1}
{"bond": "O-H", "radicals_formed": "CC(=O)OC([O])C(=O)OCC(N)=O + [H] (hydrogen atom)", "bond_dissociation_enthalpy_kcal_per_mol": 108.6}
{"bond": "C-N", "radicals_formed": "CC(=O)OC(O)C(=O)OC[C]=O + [NH2] (amino radical)", "bond_dissociation_enthalpy_kcal_per_mol": 102.8}
{"bond": "C-O", "radicals_formed": "CC(=O)OC(O)[C]=O + NC(=O)C[O]", "bond_dissociation_enthalpy_kcal_per_mol": 100.6}
{"bond": "C-O", "radicals_formed": "C[C]=O (acetyl radical) + NC(=O)COC(=O)C([O])O", "bond_dissociation_enthalpy_kcal_per_mol": 100.1}
{"bond": "C-H", "radicals_formed": "[CH2]C(=O)OC(O)C(=O)OCC(N)=O + [H] (hydrogen atom)", "bond_dissociation_enthalpy_kcal_per_mol": 98.7}
{"bond": "C-C", "radicals_formed": "[CH3] (methyl radical) + NC(=O)COC(=O)C(O)O[C]=O", "bond_dissociation_enthalpy_kcal_per_mol": 96.4}
{"bond": "C-H", "radicals_formed": "CC(=O)OC(O)C(=O)O[CH]C(N)=O + [H] (hydrogen atom)", "bond_dissociation_enthalpy_kcal_per_mol": 95.5}
{"bond": "C-O", "radicals_formed": "CC(=O)O[CH]C(=O)OCC(N)=O + [OH] (hydroxyl radical)", "bond_dissociation_enthalpy_kcal_per_mol": 94.6}
{"bond": "C-C", "radicals_formed": "CC(=O)O[CH]O + NC(=O)CO[C]=O", "bond_dissociation_enthalpy_kcal_per_mol": 90.4}
{"bond": "C-O", "radicals_formed": "CC(=O)OC(O)C([O])=O + [CH2]C(N)=O", "bond_dissociation_enthalpy_kcal_per_mol": 88.5}
{"bond": "C-H", "radicals_formed": "CC(=O)O[C](O)C(=O)OCC(N)=O + [H] (hydrogen atom)", "bond_dissociation_enthalpy_kcal_per_mol": 88.5}
{"bond": "C-O", "radicals_formed": "CC([O])=O + NC(=O)COC(=O)[CH]O", "bond_dissociation_enthalpy_kcal_per_mol": 78.4}

### CC(=O)OC(O)C(=O)OCC1CC1

{"bond": "C-H", "radicals_formed": "CC(=O)OC(O)C(=O)OCC1[CH]C1 + [H] (hydrogen atom)", "bond_dissociation_enthalpy_kcal_per_mol": 109.3}
{"bond": "O-H", "radicals_formed": "CC(=O)OC([O])C(=O)OCC1CC1 + [H] (hydrogen atom)", "bond_dissociation_enthalpy_kcal_per_mol": 108.5}
{"bond": "C-H", "radicals_formed": "CC(=O)OC(O)C(=O)OC[C]1CC1 + [H] (hydrogen atom)", "bond_dissociation_enthalpy_kcal_per_mol": 107.5}
{"bond": "C-O", "radicals_formed": "CC(=O)OC(O)[C]=O + [O]CC1CC1", "bond_dissociation_enthalpy_kcal_per_mol": 101.4}
{"bond": "C-O", "radicals_formed": "C[C]=O (acetyl radical) + [O]C(O)C(=O)OCC1CC1", "bond_dissociation_enthalpy_kcal_per_mol": 98.9}
{"bond": "C-H", "radicals_formed": "[CH2]C(=O)OC(O)C(=O)OCC1CC1 + [H] (hydrogen atom)", "bond_dissociation_enthalpy_kcal_per_mol": 98.7}
{"bond": "C-H", "radicals_formed": "CC(=O)OC(O)C(=O)O[CH]C1CC1 + [H] (hydrogen atom)", "bond_dissociation_enthalpy_kcal_per_mol": 98.3}
{"bond": "C-C", "radicals_formed": "[CH3] (methyl radical) + O=[C]OC(O)C(=O)OCC1CC1", "bond_dissociation_enthalpy_kcal_per_mol": 95.4}
{"bond": "C-O", "radicals_formed": "CC(=O)O[CH]C(=O)OCC1CC1 + [OH] (hydroxyl radical)", "bond_dissociation_enthalpy_kcal_per_mol": 93.6}
{"bond": "C-H", "radicals_formed": "CC(=O)O[C](O)C(=O)OCC1CC1 + [H] (hydrogen atom)", "bond_dissociation_enthalpy_kcal_per_mol": 90.0}
{"bond": "C-O", "radicals_formed": "CC(=O)OC(O)C([O])=O + [CH2]C1CC1", "bond_dissociation_enthalpy_kcal_per_mol": 89.7}
{"bond": "C-C", "radicals_formed": "CC(=O)O[CH]O + O=[C]OCC1CC1", "bond_dissociation_enthalpy_kcal_per_mol": 88.4}
{"bond": "C-O", "radicals_formed": "CC([O])=O + O=C([CH]O)OCC1CC1", "bond_dissociation_enthalpy_kcal_per_mol": 77.1}

### CC(=O)OC(O)C(=O)OCC=O

{"bond": "O-H", "radicals_formed": "CC(=O)OC([O])C(=O)OCC=O + [H] (hydrogen atom)", "bond_dissociation_enthalpy_kcal_per_mol": 109.0}
{"bond": "C-O", "radicals_formed": "CC(=O)OC(O)[C]=O + [O]CC=O", "bond_dissociation_enthalpy_kcal_per_mol": 100.2}
{"bond": "C-O", "radicals_formed": "C[C]=O (acetyl radical) + [O]C(O)C(=O)OCC=O", "bond_dissociation_enthalpy_kcal_per_mol": 98.9}
{"bond": "C-H", "radicals_formed": "[CH2]C(=O)OC(O)C(=O)OCC=O + [H] (hydrogen atom)", "bond_dissociation_enthalpy_kcal_per_mol": 98.8}
{"bond": "C-C", "radicals_formed": "[CH3] (methyl radical) + O=[C]OC(O)C(=O)OCC=O", "bond_dissociation_enthalpy_kcal_per_mol": 95.2}
{"bond": "C-O", "radicals_formed": "CC(=O)O[CH]C(=O)OCC=O + [OH] (hydroxyl radical)", "bond_dissociation_enthalpy_kcal_per_mol": 92.4}
{"bond": "C-H", "radicals_formed": "CC(=O)OC(O)C(=O)OC[C]=O + [H] (hydrogen atom)", "bond_dissociation_enthalpy_kcal_per_mol": 90.0}
{"bond": "C-H", "radicals_formed": "CC(=O)OC(O)C(=O)O[CH]C=O + [H] (hydrogen atom)", "bond_dissociation_enthalpy_kcal_per_mol": 89.3}
{"bond": "C-C", "radicals_formed": "CC(=O)O[CH]O + O=[C]OCC=O", "bond_dissociation_enthalpy_kcal_per_mol": 89.3}
{"bond": "C-H", "radicals_formed": "CC(=O)O[C](O)C(=O)OCC=O + [H] (hydrogen atom)", "bond_dissociation_enthalpy_kcal_per_mol": 89.2}
{"bond": "C-O", "radicals_formed": "CC(=O)OC(O)C([O])=O + [CH2]C=O", "bond_dissociation_enthalpy_kcal_per_mol": 81.3}
{"bond": "C-O", "radicals_formed": "CC([O])=O + O=CCOC(=O)[CH]O", "bond_dissociation_enthalpy_kcal_per_mol": 76.2}

### CC(=O)OC(O)C(=O)OCCl

{"bond": "O-H", "radicals_formed": "CC(=O)OC([O])C(=O)OCCl + [H] (hydrogen atom)", "bond_dissociation_enthalpy_kcal_per_mol": 108.5}
{"bond": "C-H", "radicals_formed": "[CH2]C(=O)OC(O)C(=O)OCCl + [H] (hydrogen atom)", "bond_dissociation_enthalpy_kcal_per_mol": 98.9}
{"bond": "C-O", "radicals_formed": "C[C]=O (acetyl radical) + [O]C(O)C(=O)OCCl", "bond_dissociation_enthalpy_kcal_per_mol": 98.8}
{"bond": "C-H", "radicals_formed": "CC(=O)OC(O)C(=O)O[CH]Cl + [H] (hydrogen atom)", "bond_dissociation_enthalpy_kcal_per_mol": 98.5}
{"bond": "C-O", "radicals_formed": "CC(=O)OC(O)[C]=O + [O]CCl", "bond_dissociation_enthalpy_kcal_per_mol": 96.0}
{"bond": "C-C", "radicals_formed": "[CH3] (methyl radical) + O=[C]OC(O)C(=O)OCCl", "bond_dissociation_enthalpy_kcal_per_mol": 95.3}
{"bond": "C-O", "radicals_formed": "CC(=O)O[CH]C(=O)OCCl + [OH] (hydroxyl radical)", "bond_dissociation_enthalpy_kcal_per_mol": 91.4}
{"bond": "C-H", "radicals_formed": "CC(=O)O[C](O)C(=O)OCCl + [H] (hydrogen atom)", "bond_dissociation_enthalpy_kcal_per_mol": 88.2}
{"bond": "C-C", "radicals_formed": "CC(=O)O[CH]O + O=[C]OCCl", "bond_dissociation_enthalpy_kcal_per_mol": 87.7}
{"bond": "C-O", "radicals_formed": "CC(=O)OC(O)C([O])=O + [CH2]Cl", "bond_dissociation_enthalpy_kcal_per_mol": 86.8}
{"bond": "C-O", "radicals_formed": "CC([O])=O + O=C([CH]O)OCCl", "bond_dissociation_enthalpy_kcal_per_mol": 75.2}

### CC(=O)OC(O)C(=O)OCF

{"bond": "O-H", "radicals_formed": "CC(=O)OC([O])C(=O)OCF + [H] (hydrogen atom)", "bond_dissociation_enthalpy_kcal_per_mol": 108.6}
{"bond": "C-H", "radicals_formed": "CC(=O)OC(O)C(=O)O[CH]F + [H] (hydrogen atom)", "bond_dissociation_enthalpy_kcal_per_mol": 101.3}
{"bond": "C-H", "radicals_formed": "[CH2]C(=O)OC(O)C(=O)OCF + [H] (hydrogen atom)", "bond_dissociation_enthalpy_kcal_per_mol": 98.8}
{"bond": "C-O", "radicals_formed": "C[C]=O (acetyl radical) + [O]C(O)C(=O)OCF", "bond_dissociation_enthalpy_kcal_per_mol": 98.7}
{"bond": "C-C", "radicals_formed": "[CH3] (methyl radical) + O=[C]OC(O)C(=O)OCF", "bond_dissociation_enthalpy_kcal_per_mol": 95.5}
{"bond": "C-O", "radicals_formed": "CC(=O)OC(O)C([O])=O + [CH2]F", "bond_dissociation_enthalpy_kcal_per_mol": 94.5}
{"bond": "C-O", "radicals_formed": "CC(=O)OC(O)[C]=O + [O]CF", "bond_dissociation_enthalpy_kcal_per_mol": 94.1}
{"bond": "C-O", "radicals_formed": "CC(=O)O[CH]C(=O)OCF + [OH] (hydroxyl radical)", "bond_dissociation_enthalpy_kcal_per_mol": 91.4}
{"bond": "C-H", "radicals_formed": "CC(=O)O[C](O)C(=O)OCF + [H] (hydrogen atom)", "bond_dissociation_enthalpy_kcal_per_mol": 90.3}
{"bond": "C-C", "radicals_formed": "CC(=O)O[CH]O + O=[C]OCF", "bond_dissociation_enthalpy_kcal_per_mol": 87.0}
{"bond": "C-O", "radicals_formed": "CC([O])=O + O=C([CH]O)OCF", "bond_dissociation_enthalpy_kcal_per_mol": 75.1}

### CC(=O)OC(O)C(=O)OCN(C)C

{"bond": "O-H", "radicals_formed": "CC(=O)OC([O])C(=O)OCN(C)C + [H] (hydrogen atom)", "bond_dissociation_enthalpy_kcal_per_mol": 108.0}
{"bond": "C-O", "radicals_formed": "CC(=O)OC(O)[C]=O + CN(C)C[O]", "bond_dissociation_enthalpy_kcal_per_mol": 101.4}
{"bond": "C-H", "radicals_formed": "[CH2]C(=O)OC(O)C(=O)OCN(C)C + [H] (hydrogen atom)", "bond_dissociation_enthalpy_kcal_per_mol": 98.7}
{"bond": "C-O", "radicals_formed": "C[C]=O (acetyl radical) + CN(C)COC(=O)C([O])O", "bond_dissociation_enthalpy_kcal_per_mol": 97.8}
{"bond": "C-H", "radicals_formed": "CC(=O)OC(O)C(=O)O[CH]N(C)C + [H] (hydrogen atom)", "bond_dissociation_enthalpy_kcal_per_mol": 96.9}
{"bond": "C-C", "radicals_formed": "[CH3] (methyl radical) + CN(C)COC(=O)C(O)O[C]=O", "bond_dissociation_enthalpy_kcal_per_mol": 94.5}
{"bond": "C-H", "radicals_formed": "[CH2]N(C)COC(=O)C(O)OC(C)=O + [H] (hydrogen atom)", "bond_dissociation_enthalpy_kcal_per_mol": 94.3}
{"bond": "C-O", "radicals_formed": "CC(=O)O[CH]C(=O)OCN(C)C + [OH] (hydroxyl radical)", "bond_dissociation_enthalpy_kcal_per_mol": 93.8}
{"bond": "C-H", "radicals_formed": "CC(=O)O[C](O)C(=O)OCN(C)C + [H] (hydrogen atom)", "bond_dissociation_enthalpy_kcal_per_mol": 92.7}
{"bond": "C-O", "radicals_formed": "CC(=O)OC(O)C([O])=O + [CH2]N(C)C", "bond_dissociation_enthalpy_kcal_per_mol": 88.1}
{"bond": "C-C", "radicals_formed": "CC(=O)O[CH]O + CN(C)CO[C]=O", "bond_dissociation_enthalpy_kcal_per_mol": 86.7}
{"bond": "C-N", "radicals_formed": "C[N]COC(=O)C(O)OC(C)=O + [CH3] (methyl radical)", "bond_dissociation_enthalpy_kcal_per_mol": 82.7}
{"bond": "C-O", "radicals_formed": "CC([O])=O + CN(C)COC(=O)[CH]O", "bond_dissociation_enthalpy_kcal_per_mol": 77.3}

### CC(=O)OC(O)C(=O)OCO

{"bond": "O-H", "radicals_formed": "CC(=O)OC([O])C(=O)OCO + [H] (hydrogen atom)", "bond_dissociation_enthalpy_kcal_per_mol": 109.7}
{"bond": "O-H", "radicals_formed": "CC(=O)OC(O)C(=O)OC[O] + [H] (hydrogen atom)", "bond_dissociation_enthalpy_kcal_per_mol": 107.6}
{"bond": "C-O", "radicals_formed": "CC(=O)OC(O)[C]=O + [O]CO", "bond_dissociation_enthalpy_kcal_per_mol": 99.4}
{"bond": "C-O", "radicals_formed": "C[C]=O (acetyl radical) + [O]C(O)C(=O)OCO", "bond_dissociation_enthalpy_kcal_per_mol": 99.0}
{"bond": "C-H", "radicals_formed": "[CH2]C(=O)OC(O)C(=O)OCO + [H] (hydrogen atom)", "bond_dissociation_enthalpy_kcal_per_mol": 98.7}
{"bond": "C-H", "radicals_formed": "CC(=O)OC(O)C(=O)O[CH]O + [H] (hydrogen atom)", "bond_dissociation_enthalpy_kcal_per_mol": 98.5}
{"bond": "C-C", "radicals_formed": "[CH3] (methyl radical) + O=[C]OC(O)C(=O)OCO", "bond_dissociation_enthalpy_kcal_per_mol": 95.0}
{"bond": "C-O", "radicals_formed": "CC(=O)OC(O)C([O])=O + [CH2]O", "bond_dissociation_enthalpy_kcal_per_mol": 94.4}
{"bond": "C-O", "radicals_formed": "CC(=O)O[CH]C(=O)OCO + [OH] (hydroxyl radical)", "bond_dissociation_enthalpy_kcal_per_mol": 92.2}
{"bond": "C-H", "radicals_formed": "CC(=O)O[C](O)C(=O)OCO + [H] (hydrogen atom)", "bond_dissociation_enthalpy_kcal_per_mol": 88.8}
{"bond": "C-C", "radicals_formed": "CC(=O)O[CH]O + O=[C]OCO", "bond_dissociation_enthalpy_kcal_per_mol": 88.5}
{"bond": "C-O", "radicals_formed": "CC([O])=O + O=C([CH]O)OCO", "bond_dissociation_enthalpy_kcal_per_mol": 75.9}